Reaction enthalpies from bond strengths, calculated (gas phase, 298.15 K, bond dissociation enthalpies in kcal/mol, machine-learned potential, ±0.4 kcal/mol)

COC(O)CS + methane, C -> COC(O)C(C)S + hydrogen, [H][H]; broken C-H in COC(O)CS 96.4, C-H in methane, C 104.7; formed C-C in COC(O)C(C)S 86.6, H-H in hydrogen, [H][H] 104.1; ΔH 201.1 - 190.7 = 10.4 kcal/mol